Bond strengths, computed (gas phase, 298.15 K, from a machine-learned potential, ±2 kJ/mol)

C#CCC=CC=CN(C)C

bond	radicals formed	bond dissociation enthalpy (kJ/mol)
C-N	C#CCC=CC=C[N]C + [CH3]	259.8
C-H	C#C[CH]C=CC=CN(C)C + [H]	305.5
C-C	C#C[CH2] + [CH]=CC=CN(C)C	377.8
C-H	C#CCC=CC=CN([CH2])C + [H]	379.6
C-N	[CH]=CC=CCC#C + C[N]C	405.8
C-H	C#CCC=[C]C=CN(C)C + [H]	429.8
C-C	[C]#C + [CH2]C=CC=CN(C)C	434.6
C-H	C#CCC=C[C]=CN(C)C + [H]	438.9
C-H	C#CCC=CC=[C]N(C)C + [H]	447.1
C-H	C#CC[C]=CC=CN(C)C + [H]	461.8
C-C	[CH]=CCC#C + [CH]=CN(C)C	497.5
C-H	[C]#CCC=CC=CN(C)C + [H]	557.2

C#CCC=CC=Cc1ccncc1

bond	radicals formed	bond dissociation enthalpy (kJ/mol)
C-H	C#C[CH]C=CC=Cc1ccncc1 + [H]	305.3
C-C	C#C[CH2] + [CH]=CC=Cc1ccncc1	380.0
C-H	C#CCC=[C]C=Cc1ccncc1 + [H]	413.6
C-C	[C]#C + [CH2]C=CC=Cc1ccncc1	429.0
C-H	C#CCC=C[C]=Cc1ccncc1 + [H]	429.4
C-H	C#CCC=CC=[C]c1ccncc1 + [H]	444.2
C-H	C#CCC=CC=Cc1c[c]ncc1 + [H]	448.9
C-H	C#CC[C]=CC=Cc1ccncc1 + [H]	461.7
C-H	C#CCC=CC=Cc1[c]cncc1 + [H]	473.8
C-C	[CH]=CC=CCC#C + [c]1ccncc1	493.1
C-C	[CH]=CCC#C + [CH]=Cc1ccncc1	496.4
C-H	[C]#CCC=CC=Cc1ccncc1 + [H]	558.3